Calculated conformers (gas phase, atoms numbered as in the SMILES, hydrogens last, ±0.4 kJ/mol)

C#C[C@H]1CC[C@H](OC(F)(F)F)C1=O

| conformer | shape | relative energy (kJ/mol) |
| --- | --- | --- |
| 1 | C5-C6-O7-C8 98°; C6-O7-C8-F9 -56° | 0.00 |
| 2 | C5-C6-O7-C8 129°; C6-O7-C8-F9 178° | 0.70 |
| 3 | C5-C6-O7-C8 103°; C6-O7-C8-F9 64° | 3.69 |
| 4 | C5-C6-O7-C8 -48°; C6-O7-C8-F9 80° | 6.13 |
| 5 | C5-C6-O7-C8 171°; C6-O7-C8-F9 -50° | 6.82 |

c1nc(OC[C@H]2C[C@H]3CCCC[C@@H]3O2)c[nH]1

| conformer | shape | relative energy (kJ/mol) |
| --- | --- | --- |
| 1 | N2-C3-O4-C5 -7°; C3-O4-C5-C6 -178°; O4-C5-C6-C7 -54°; C7 on C8 equatorial; O14 on C13 equatorial | 0.00 |
| 2 | N2-C3-O4-C5 -164°; C3-O4-C5-C6 -95°; O4-C5-C6-C7 -48°; C7 on C8 equatorial; O14 on C13 equatorial | 2.15 |
| 3 | N2-C3-O4-C5 179°; C3-O4-C5-C6 -176°; O4-C5-C6-C7 -53°; C7 on C8 equatorial; O14 on C13 equatorial | 2.51 |
| 4 | N2-C3-O4-C5 5°; C3-O4-C5-C6 180°; O4-C5-C6-C7 172°; C7 on C8 equatorial; O14 on C13 equatorial | 2.91 |
| 5 | N2-C3-O4-C5 -10°; C3-O4-C5-C6 -99°; O4-C5-C6-C7 69°; C7 on C8 equatorial; O14 on C13 equatorial | 3.65 |

c1nc(OC[C@H]2C[C@@H]3CCCC[C@@H]3O2)c[nH]1

| conformer | shape | relative energy (kJ/mol) |
| --- | --- | --- |
| 1 | N2-C3-O4-C5 -1°; C3-O4-C5-C6 -176°; O4-C5-C6-C7 70°; C7 on C8 axial; O14 on C13 equatorial | 0.00 |
| 2 | N2-C3-O4-C5 -9°; C3-O4-C5-C6 -178°; O4-C5-C6-C7 -48°; C7 on C8 axial; O14 on C13 equatorial | 0.03 |
| 3 | N2-C3-O4-C5 9°; C3-O4-C5-C6 -111°; O4-C5-C6-C7 72°; C7 on C8 axial; O14 on C13 equatorial | 1.34 |
| 4 | N2-C3-O4-C5 7°; C3-O4-C5-C6 -106°; O4-C5-C6-C7 69°; C7 on C8 axial; O14 on C13 equatorial | 1.42 |
| 5 | N2-C3-O4-C5 -164°; C3-O4-C5-C6 -94°; O4-C5-C6-C7 -41°; C7 on C8 axial; O14 on C13 equatorial | 1.84 |

CO[C@H](C=O)/C=C/c1ccc(C#N)cc1

| conformer | shape | relative energy (kJ/mol) |
| --- | --- | --- |
| 1 | C1-O2-C3-C4 -73°; O2-C3-C4-O5 151°; O2-C3-C6-C7 4°; C6-C7-C8-C9 167° | 0.00 |
| 2 | C1-O2-C3-C4 -158°; O2-C3-C4-O5 161°; O2-C3-C6-C7 11°; C6-C7-C8-C9 -10° | 1.09 |
| 3 | C1-O2-C3-C4 -167°; O2-C3-C4-O5 -152°; O2-C3-C6-C7 -119°; C6-C7-C8-C9 18° | 3.08 |
| 4 | C1-O2-C3-C4 -169°; O2-C3-C4-O5 176°; O2-C3-C6-C7 -133°; C6-C7-C8-C9 -6° | 3.54 |
| 5 | C1-O2-C3-C4 -72°; O2-C3-C4-O5 -2°; O2-C3-C6-C7 4°; C6-C7-C8-C9 -169° | 5.99 |

CC(=O)CC[C@H](N)C(C)=O

| conformer | shape | relative energy (kJ/mol) |
| --- | --- | --- |
| 1 | C1-C2-C4-C5 173°; C2-C4-C5-C6 -73°; C4-C5-C6-N7 -69°; C5-C6-N7-H19 -79°; C5-C6-C8-C9 -82° | 0.00 |
| 2 | C1-C2-C4-C5 -155°; C2-C4-C5-C6 82°; C4-C5-C6-N7 64°; C5-C6-N7-H19 -92°; C5-C6-C8-C9 -82° | 2.32 |
| 3 | C1-C2-C4-C5 -175°; C2-C4-C5-C6 179°; C4-C5-C6-N7 -60°; C5-C6-N7-H19 -73°; C5-C6-C8-C9 -62° | 7.50 |
| 4 | C1-C2-C4-C5 173°; C2-C4-C5-C6 -178°; C4-C5-C6-N7 61°; C5-C6-N7-H19 -145°; C5-C6-C8-C9 -51° | 7.69 |

Cc1ccc(-c2cccc(OP(=O)(O)O)c2)cc1

| conformer | shape | relative energy (kJ/mol) |
| --- | --- | --- |
| 1 | C4-C5-C6-C7 -36°; C9-C10-O11-P12 -120°; C10-O11-P12-O13 -59°; O11-P12-O14-H27 109°; O11-P12-O15-H28 -147° | 0.00 |
| 2 | C4-C5-C6-C7 -37°; C9-C10-O11-P12 -59°; C10-O11-P12-O13 61°; O11-P12-O14-H27 -109°; O11-P12-O15-H28 146° | 1.26 |
| 3 | C4-C5-C6-C7 140°; C9-C10-O11-P12 -65°; C10-O11-P12-O13 61°; O11-P12-O14-H27 -114°; O11-P12-O15-H28 144° | 1.38 |
| 4 | C4-C5-C6-C7 36°; C9-C10-O11-P12 -131°; C10-O11-P12-O13 -63°; O11-P12-O14-H27 -148°; O11-P12-O15-H28 112° | 1.41 |
| 5 | C4-C5-C6-C7 -35°; C9-C10-O11-P12 -120°; C10-O11-P12-O13 -57°; O11-P12-O14-H27 -47°; O11-P12-O15-H28 -139° | 3.27 |